Conformers, computed (gas phase, atoms numbered as in the SMILES, hydrogens last, machine-learned potential, ±0.1 kcal/mol)

C=C[C@]1(P(C)C)CN[C@H](N)[C@H](B(O)O)[C@@H](N)C1

conformer: shape | energy above the lowest (kcal/mol)
- 1: C1-C2-C3-P4 -103°; C2-C3-P4-C5 -37°; N8-C9-N10-H31 64°; C9-C11-B12-O13 86°; C11-B12-O13-H34 6° | 0.00
- 2: C1-C2-C3-P4 -93°; C2-C3-P4-C5 54°; N8-C9-N10-H31 -160°; C9-C11-B12-O13 -54°; C11-B12-O13-H34 9°; hydrogen bond O13-H···N8 2.14 Å | 0.43
- 3: C1-C2-C3-P4 -64°; C2-C3-P4-C5 -68°; N8-C9-N10-H31 -54°; C9-C11-B12-O13 -48°; C11-B12-O13-H34 -177° | 1.08
- 4: C1-C2-C3-P4 -97°; C2-C3-P4-C5 56°; N8-C9-N10-H31 175°; C9-C11-B12-O13 -77°; C11-B12-O13-H34 177° | 1.23
- 5: C1-C2-C3-P4 94°; C2-C3-P4-C5 156°; N8-C9-N10-H31 175°; C9-C11-B12-O13 -77°; C11-B12-O13-H34 177° | 1.85

C=C[C@]1(P(C)C)CN[C@H](N)[C@@H](B(O)O)[C@H](N)C1

- 1: C1-C2-C3-P4 108°; C2-C3-P4-C5 -65°; N8-C9-N10-H31 -72°; C9-C11-B12-O13 -32°; C11-B12-O13-H34 -2°; hydrogen bond O13-H···N10 1.87 Å; hydrogen bond O14-H···N16 1.82 Å | 0.00
- 2: C1-C2-C3-P4 -109°; C2-C3-P4-C5 -57°; N8-C9-N10-H31 45°; C9-C11-B12-O13 147°; C11-B12-O13-H34 5°; hydrogen bond O13-H···N16 1.82 Å; hydrogen bond O14-H···N10 1.87 Å | 0.08
- 3: C1-C2-C3-P4 -109°; C2-C3-P4-C5 45°; N8-C9-N10-H31 48°; C9-C11-B12-O13 -41°; C11-B12-O13-H34 3°; hydrogen bond O13-H···N10 1.85 Å; hydrogen bond N16-H···O14 2.05 Å | 0.56
- 4: C1-C2-C3-P4 -116°; C2-C3-P4-C5 63°; N8-C9-N10-H31 -55°; C9-C11-B12-O13 144°; C11-B12-O13-H34 9°; hydrogen bond O13-H···N16 1.81 Å; hydrogen bond O14-H···N10 1.87 Å | 2.70
- 5: C1-C2-C3-P4 -109°; C2-C3-P4-C5 45°; N8-C9-N10-H31 51°; C9-C11-B12-O13 -51°; C11-B12-O13-H34 7°; hydrogen bond O13-H···N10 1.95 Å | 5.71